**Computed conformers (gas phase, atoms numbered as in the SMILES, hydrogens last, from a machine-learned potential, ±0.4 kJ/mol)**

CC(=O)C/C=C/[C@@H](C=O)CC#N:

conformer: shape, energy above the lowest (kJ/mol)
- 1: C1-C2-C4-C5 77°; C2-C4-C5-C6 -118°; C5-C6-C7-C8 114°; C6-C7-C8-O9 118°; C6-C7-C10-C11 57°, 0.00
- 2: C1-C2-C4-C5 177°; C2-C4-C5-C6 125°; C5-C6-C7-C8 114°; C6-C7-C8-O9 120°; C6-C7-C10-C11 63°, 0.36
- 3: C1-C2-C4-C5 -175°; C2-C4-C5-C6 127°; C5-C6-C7-C8 108°; C6-C7-C8-O9 132°; C6-C7-C10-C11 -51°, 3.43
- 4: C1-C2-C4-C5 -173°; C2-C4-C5-C6 126°; C5-C6-C7-C8 110°; C6-C7-C8-O9 106°; C6-C7-C10-C11 173°, 5.31
- 5: C1-C2-C4-C5 -114°; C2-C4-C5-C6 121°; C5-C6-C7-C8 109°; C6-C7-C8-O9 131°; C6-C7-C10-C11 -52°, 6.41

CC(=O)C/C=C\[C@@H](C=O)CC#N:

- 1: C1-C2-C4-C5 -156°; C2-C4-C5-C6 -72°; C5-C6-C7-C8 122°; C6-C7-C8-O9 118°; C6-C7-C10-C11 67°, 0.00
- 2: C1-C2-C4-C5 -152°; C2-C4-C5-C6 133°; C5-C6-C7-C8 138°; C6-C7-C8-O9 123°; C6-C7-C10-C11 68°, 1.86
- 3: C1-C2-C4-C5 68°; C2-C4-C5-C6 69°; C5-C6-C7-C8 114°; C6-C7-C8-O9 118°; C6-C7-C10-C11 56°, 4.04